## Calculated addition of hydrogen cyanide to the carbonyl group with C#N by substituent (gas phase, 298.15 K, machine-learned potential, ±0.03 eV)

substituent	molecule	product	reaction enthalpy (eV)
trifluoromethyl	O=C(COc1ccccc1)C(F)(F)F	N#CC(O)(COc1ccccc1)C(F)(F)F	-0.677
H	O=CCOc1ccccc1	N#CC(O)COc1ccccc1	-0.664
carboxy	O=C(O)C(=O)COc1ccccc1	N#CC(O)(COc1ccccc1)C(=O)O	-0.621
fluoromethyl	O=C(CF)COc1ccccc1	N#CC(O)(CF)COc1ccccc1	-0.614
phenyl	O=C(COc1ccccc1)c1ccccc1	N#CC(O)(COc1ccccc1)c1ccccc1	-0.465
vinyl	C=CC(=O)COc1ccccc1	C=CC(O)(C#N)COc1ccccc1	-0.462